Conformers, computed (isolated molecules, atoms numbered as in the SMILES, hydrogens last, from a machine-learned potential, ±0.004 eV)

COC(=O)CNC(=O)NCN(C)C:

conformer: shape, energy above the lowest (eV)
- 1: C1-O2-C3-O4 1°; O2-C3-C5-N6 170°; C3-C5-N6-C7 -72°; C5-N6-C7-O8 -15°; N6-C7-N9-C10 12°; hydrogen bond N6-H···N11 2.08 Å, 0.000
- 2: C1-O2-C3-O4 0°; O2-C3-C5-N6 173°; C3-C5-N6-C7 170°; C5-N6-C7-O8 7°; N6-C7-N9-C10 -21°; hydrogen bond N6-H···N11 2.13 Å, 0.017
- 3: C1-O2-C3-O4 -1°; O2-C3-C5-N6 -176°; C3-C5-N6-C7 82°; C5-N6-C7-O8 24°; N6-C7-N9-C10 41°; hydrogen bond N6-H···N11 2.06 Å, 0.028
- 4: C1-O2-C3-O4 -1°; O2-C3-C5-N6 -168°; C3-C5-N6-C7 70°; C5-N6-C7-O8 18°; N6-C7-N9-C10 175°, 0.073
- 5: C1-O2-C3-O4 0°; O2-C3-C5-N6 -170°; C3-C5-N6-C7 84°; C5-N6-C7-O8 17°; N6-C7-N9-C10 -175°, 0.092

COC(=O)CNC(=O)NCS:

- 1: C1-O2-C3-O4 1°; O2-C3-C5-N6 167°; C3-C5-N6-C7 -74°; C5-N6-C7-O8 -13°; N6-C7-N9-C10 170°, 0.000
- 2: C1-O2-C3-O4 1°; O2-C3-C5-N6 -142°; C3-C5-N6-C7 -89°; C5-N6-C7-O8 -151°; N6-C7-N9-C10 174°; hydrogen bond N9-H···O4 2.02 Å, 0.067
- 3: C1-O2-C3-O4 0°; O2-C3-C5-N6 175°; C3-C5-N6-C7 157°; C5-N6-C7-O8 10°; N6-C7-N9-C10 -168°, 0.092
- 4: C1-O2-C3-O4 0°; O2-C3-C5-N6 -168°; C3-C5-N6-C7 71°; C5-N6-C7-O8 12°; N6-C7-N9-C10 -11°, 0.103
- 5: C1-O2-C3-O4 -1°; O2-C3-C5-N6 173°; C3-C5-N6-C7 167°; C5-N6-C7-O8 8°; N6-C7-N9-C10 -2°, 0.141

COC(=O)CNC(=O)NCSC:

- 1: C1-O2-C3-O4 -1°; O2-C3-C5-N6 -168°; C3-C5-N6-C7 70°; C5-N6-C7-O8 16°; N6-C7-N9-C10 168°, 0.000
- 2: C1-O2-C3-O4 0°; O2-C3-C5-N6 179°; C3-C5-N6-C7 -126°; C5-N6-C7-O8 -13°; N6-C7-N9-C10 -168°, 0.041
- 3: C1-O2-C3-O4 -3°; O2-C3-C5-N6 -16°; C3-C5-N6-C7 -66°; C5-N6-C7-O8 -13°; N6-C7-N9-C10 168°, 0.082
- 4: C1-O2-C3-O4 -1°; O2-C3-C5-N6 173°; C3-C5-N6-C7 166°; C5-N6-C7-O8 7°; N6-C7-N9-C10 -18°, 0.085
- 5: C1-O2-C3-O4 1°; O2-C3-C5-N6 166°; C3-C5-N6-C7 -71°; C5-N6-C7-O8 -12°; N6-C7-N9-C10 -4°, 0.124

COC(=O)CNC(=O)NC[N+](=O)[O-]:

- 1: C1-O2-C3-O4 0°; O2-C3-C5-N6 -176°; C3-C5-N6-C7 -166°; C5-N6-C7-O8 -6°; N6-C7-N9-C10 167°, 0.000
- 2: C1-O2-C3-O4 -2°; O2-C3-C5-N6 -10°; C3-C5-N6-C7 -74°; C5-N6-C7-O8 -10°; N6-C7-N9-C10 167°, 0.091
- 3: C1-O2-C3-O4 0°; O2-C3-C5-N6 -8°; C3-C5-N6-C7 173°; C5-N6-C7-O8 5°; N6-C7-N9-C10 -167°, 0.123
- 4: C1-O2-C3-O4 -1°; O2-C3-C5-N6 -168°; C3-C5-N6-C7 70°; C5-N6-C7-O8 9°; N6-C7-N9-C10 -19°; hydrogen bond N6-H···O13 2.08 Å, 0.140

COCNC(=O)NCC(C)C:

- 1: C1-O2-C3-N4 66°; O2-C3-N4-C5 76°; C3-N4-C5-O6 156°; N4-C5-N7-C8 -179°; C5-N7-C8-C9 -105°; hydrogen bond N7-H···O2 2.15 Å, 0.000
- 2: C1-O2-C3-N4 -66°; O2-C3-N4-C5 -75°; C3-N4-C5-O6 -160°; N4-C5-N7-C8 173°; C5-N7-C8-C9 165°; hydrogen bond N7-H···O2 2.18 Å, 0.018
- 3: C1-O2-C3-N4 178°; O2-C3-N4-C5 -69°; C3-N4-C5-O6 -174°; N4-C5-N7-C8 174°; C5-N7-C8-C9 -76°; hydrogen bond N7-H···O2 2.21 Å, 0.043
- 4: C1-O2-C3-N4 71°; O2-C3-N4-C5 -94°; C3-N4-C5-O6 -10°; N4-C5-N7-C8 170°; C5-N7-C8-C9 165°, 0.055
- 5: C1-O2-C3-N4 69°; O2-C3-N4-C5 -96°; C3-N4-C5-O6 -12°; N4-C5-N7-C8 -14°; C5-N7-C8-C9 -72°, 0.062

COCNC(=O)NCC1CC1:

- 1: C1-O2-C3-N4 -66°; O2-C3-N4-C5 -74°; C3-N4-C5-O6 -162°; N4-C5-N7-C8 173°; C5-N7-C8-C9 171°; hydrogen bond N7-H···O2 2.20 Å, 0.000
- 2: C1-O2-C3-N4 69°; O2-C3-N4-C5 -96°; C3-N4-C5-O6 -11°; N4-C5-N7-C8 -169°; C5-N7-C8-C9 75°, 0.029
- 3: C1-O2-C3-N4 70°; O2-C3-N4-C5 -98°; C3-N4-C5-O6 -9°; N4-C5-N7-C8 -172°; C5-N7-C8-C9 -175°, 0.045
- 4: C1-O2-C3-N4 176°; O2-C3-N4-C5 -75°; C3-N4-C5-O6 -163°; N4-C5-N7-C8 177°; C5-N7-C8-C9 82°; hydrogen bond N7-H···O2 2.19 Å, 0.105